Calculated positions (Å), displacements from the relaxed shape (Å), forces (eV/Å, ±0.009) and work on the way back, half of force times distance (eV), a distorted molecule. Atoms in the order of the SMILES, hydrogens last

CN(C)CS(N)(=O)=O

atom x y z dx dy dz Fx Fy Fz work
C1 -1.08 0.96 -1.32 -0.05 0.05 0.17 10.05 -2.80 -9.98 1.17
N2 0.21 1.22 -0.64 0.06 0.17 0.01 -0.78 -3.21 2.17 0.29
C3 1.40 0.65 -1.30 0.02 -0.01 0.03 0.30 8.07 -1.75 0.06
C4 0.14 0.53 0.70 0.12 -0.06 0.01 -5.38 4.42 1.89 0.45
S5 -0.30 -1.18 0.97 -0.12 0.02 0.07 11.89 3.31 0.80 0.65
N6 -0.38 -1.30 2.64 -0.07 0.03 0.10 12.37 3.57 -3.10 0.53
O7 0.92 -1.68 0.36 -0.12 0.16 -0.14 -0.27 -1.28 1.83 0.21
O8 -1.40 -1.57 0.34 0.04 0.02 0.01 -9.11 -2.46 -2.94 0.22
H9 -0.95 1.57 -2.40 -0.05 0.03 -0.03 -0.54 -1.11 2.73 0.04
H10 -1.15 -0.12 -1.82 0.06 0.00 0.00 0.20 1.73 1.46 -0.01
H11 -1.89 1.16 -0.97 0.02 -0.09 -0.03 -8.08 2.52 4.73 0.27
H12 1.42 1.46 -2.37 -0.08 0.17 -0.16 0.55 -2.61 2.94 0.48
H13 1.37 -0.29 -1.61 -0.01 0.09 0.03 -0.40 -4.20 -1.28 0.21
H14 2.28 0.85 -0.63 0.05 0.02 0.04 -0.91 -0.17 -0.96 0.04
H15 0.90 0.96 1.33 0.00 0.12 0.06 0.70 -0.83 0.28 0.04
H16 -0.86 1.08 1.21 0.01 0.06 0.05 2.21 -1.02 -1.05 0.05
H17 -1.13 -1.65 2.82 0.08 0.04 0.01 -10.75 -5.14 3.21 0.52
H18 0.48 -1.83 3.03 0.02 0.03 0.11 -2.06 1.21 -0.99 0.06

Sum of the work: 5.28 eV. Energy above the relaxed shape: 5.20 eV